Enthalpies of homolysis (computed, gas phase, 298.15 K, some bonds left out, from a machine-learned potential, ±0.5 kcal/mol)

**CCc1nc(CN)cs1**

bond  radicals formed                            enthalpy of homolysis (kcal/mol)
C-N   [CH2]c1csc(CC)n1 + amino radical ([NH2])   74.3
C-C   methyl radical ([CH3]) + [CH2]c1nc(CN)cs1  77.0
C-H   CCc1nc([CH]N)cs1 + hydrogen atom ([H])     81.7
C-H   C[CH]c1nc(CN)cs1 + hydrogen atom ([H])     85.6
C-C   CCc1n[c]cs1 + [CH2]N                       99.0
N-H   CCc1nc(C[NH])cs1 + hydrogen atom ([H])     100.0
C-H   [CH2]Cc1nc(CN)cs1 + hydrogen atom ([H])    101.7
C-C   ethyl radical ([CH2]C) + NCc1cs[c]n1       103.3
C-H   CCc1nc(CN)[c]s1 + hydrogen atom ([H])      118.3

**C#CCCC(OC)OC**

bond  radicals formed                         enthalpy of homolysis (kcal/mol)
C-C   C#C[CH2] + [CH2]C(OC)OC                 79.9
C-O   C#CCCC([O])OC + methyl radical ([CH3])  82.0
C-O   C#CCC[CH]OC + methoxy radical (C[O])    88.7
C-H   C#C[CH]CC(OC)OC + hydrogen atom ([H])   89.2
C-C   C#CC[CH2] + CO[CH]OC                    89.8
C-H   C#CCCC(O[CH2])OC + hydrogen atom ([H])  96.0
C-H   C#CCC[C](OC)OC + hydrogen atom ([H])    96.0
C-H   C#CC[CH]C(OC)OC + hydrogen atom ([H])   100.9
C-C   [C]#C + [CH2]CC(OC)OC                   125.0
C-H   [C]#CCCC(OC)OC + hydrogen atom ([H])    133.2

**CCC(C)F**

bond  radicals formed                      enthalpy of homolysis (kcal/mol)
C-C   ethyl radical ([CH2]C) + C[CH]F      90.9
C-C   methyl radical ([CH3]) + [CH2]C(C)F  91.1
C-C   CC[CH]F + methyl radical ([CH3])     92.4
C-H   CC[C](C)F + hydrogen atom ([H])      98.3
C-H   C[CH]C(C)F + hydrogen atom ([H])     99.8
C-H   [CH2]CC(C)F + hydrogen atom ([H])    101.7
C-H   [CH2]C(F)CC + hydrogen atom ([H])    103.1
C-F   C[CH]CC + fluorine atom ([F])        115.5

**C#CCCS(=O)(=O)C=C**

bond  radicals formed                             enthalpy of homolysis (kcal/mol)
C-S   C#CC[CH2] + C=C[S](=O)=O                    72.0
C-S   C#CCC[S](=O)=O + vinyl radical ([CH]=C)     79.8
C-C   C#C[CH2] + [CH2]S(=O)(=O)C=C                80.8
C-H   C#C[CH]CS(=O)(=O)C=C + hydrogen atom ([H])  88.2
C-H   C#CC[CH]S(=O)(=O)C=C + hydrogen atom ([H])  100.9
C-H   [CH]=CS(=O)(=O)CCC#C + hydrogen atom ([H])  111.1
C-H   C#CCCS(=O)(=O)[C]=C + hydrogen atom ([H])   111.4
C-C   [C]#C + [CH2]CS(=O)(=O)C=C                  123.6
C-H   [C]#CCCS(=O)(=O)C=C + hydrogen atom ([H])   133.7

**CC(=O)NCSCBr**

bond  radicals formed                         enthalpy of homolysis (kcal/mol)
C-Br  [CH2]SCNC(C)=O + bromine atom ([Br])    63.3
C-S   [CH2]NC(C)=O + [S]CBr                   70.2
C-S   CC(=O)NC[S] + [CH2]Br                   74.6
C-C   methyl radical ([CH3]) + O=[C]NCSCBr    89.8
C-N   CC([NH])=O + [CH2]SCBr                  90.4
C-H   CC(=O)N[CH]SCBr + hydrogen atom ([H])   91.2
C-H   CC(=O)NCS[CH]Br + hydrogen atom ([H])   95.1
C-N   acetyl radical (C[C]=O) + [NH]CSCBr     96.9
C-H   [CH2]C(=O)NCSCBr + hydrogen atom ([H])  99.2
N-H   CC(=O)[N]CSCBr + hydrogen atom ([H])    108.0

**CC(=O)OOCCCO**

bond  radicals formed                            enthalpy of homolysis (kcal/mol)
O-O   CC([O])=O + [O]CCCO                        39.0
C-O   acetyl radical (C[C]=O) + [O]OCCCO         79.6
C-O   CC(=O)O[O] + [CH2]CCO                      80.0
C-C   [CH2]COOC(C)=O + [CH2]O                    91.1
C-O   [CH2]CCOOC(C)=O + hydroxyl radical ([OH])  97.6
C-H   CC(=O)OOCC[CH]O + hydrogen atom ([H])      98.2
C-H   [CH2]C(=O)OOCCCO + hydrogen atom ([H])     98.9
C-H   CC(=O)OOC[CH]CO + hydrogen atom ([H])      99.7
O-H   CC(=O)OOCCC[O] + hydrogen atom ([H])       107.8